Reaction enthalpies from bond strengths (calculated, gas phase, 298.15 K, bond dissociation enthalpies in kJ/mol, from a machine-learned potential, ±2 kJ/mol):

C#Cc1cccc(O)n1 + bromine (BrBr) → Oc1cccc(Br)n1 + bromoacetylene (C#CBr)
Broken: C-C in C#Cc1cccc(O)n1 562, Br-Br in bromine (BrBr) 192
Formed: C-Br in Oc1cccc(Br)n1 328, C-Br in bromoacetylene (C#CBr) 399
ΔH = 754 - 727 = 27 kJ/mol

C#Cc1cccc(S)n1 + ammonia (N) → aminoacetylene (C#CN) + 2-mercaptopyridine (Sc1ccccn1)
Broken: C-C in C#Cc1cccc(S)n1 559, N-H in ammonia (N) 449
Formed: C-N in aminoacetylene (C#CN) 505, C-H in 2-mercaptopyridine (Sc1ccccn1) 451
ΔH = 1008 - 956 = 52 kJ/mol

C=Cc1cccc(Br)n1 + hydrogen peroxide (OO) → C=C(O)c1cccc(Br)n1 + water (O)
Broken: C-H in C=Cc1cccc(Br)n1 445, O-O in hydrogen peroxide (OO) 210
Formed: C-O in C=C(O)c1cccc(Br)n1 455, H-O in water (O) 496
ΔH = 655 - 951 = -296 kJ/mol